## Geometry and vibrations (calculated, isolated molecules, Å, at the energy minimum)

### CP(C)C[C@@H](C=O)c1ccc(C(F)(F)F)cc1, C12H14F3OP

Harmonic vibrations (cm^-1): 7, 29, 41, 55, 64, 93, 114, 144, 161, 190, 200, 226, 232, 244, 266, 290, 307, 335, 394, 410, 427, 450, 533, 584, 598, 615, 626, 647, 695, 722, 731, 760, 787, 807, 820, 836, 856, 860, 886, 920, 951, 969, 979, 995, 1019, 1038, 1085, 1094, 1128, 1174, 1179, 1207, 1209, 1215, 1233, 1298, 1317, 1330, 1338, 1342, 1358, 1359, 1414, 1450, 1454, 1466, 1469, 1477, 1483, 1558, 1628, 1666, 1776, 2929, 3022, 3023, 3026, 3031, 3086, 3110, 3113, 3128, 3132, 3175, 3186, 3209, 3214
Zero-point energy: 148.7 kcal/mol
Entropy at 298.15 K (vibrations below 60 cm^-1 counted as 60): 570.1 J/(mol K)
Rotational constants (GHz): 0.691, 0.220, 0.188

31
CP(C)C[C@@H](C=O)c1ccc(C(F)(F)F)cc1 C12H14F3OP
F -2.0769 2.1002 4.0422
F -3.8707 1.4481 3.0406
H 0.5546 -3.4574 1.2110
C 1.2177 -2.8584 0.5609
H 0.2663 2.3647 -2.2365
H 2.9355 0.7430 -2.8629
H 2.0579 -1.8292 -1.8004
O 2.4138 -3.0056 0.5974
C 1.4717 -1.1030 -1.2330
H 0.0004 1.2000 3.1502
C 0.5023 -1.8622 -0.3299
C 0.2680 -0.2384 1.5787
H -2.1599 -1.2950 -0.5292
C -0.4679 0.6573 2.3423
C -1.8166 0.8501 2.0642
H 1.8405 1.1929 -4.1838
H 1.4339 1.8122 -1.0203
H -3.4798 0.2952 0.8273
C -1.6874 -0.7527 0.2786
C -2.4301 0.1452 1.0345
H 2.4137 -0.4690 -4.0511
F -2.6829 3.0303 2.1992
C -0.3311 -0.9449 0.5350
C 0.4999 1.5681 -1.5298
C 2.1013 0.4037 -3.4794
H 1.3199 -0.3828 1.7915
P 0.6280 -0.0101 -2.4645
H -0.3044 1.5217 -0.7980
H -0.1867 -2.4476 -0.9487
C -2.6119 1.8553 2.8426
H 2.1812 -0.5317 -0.6288

### CS(=O)(=O)[C@@H](C=O)CN, C4H9NO3S

Harmonic vibrations (cm^-1): 60, 100, 142, 187, 195, 222, 249, 273, 319, 324, 372, 418, 478, 535, 656, 744, 783, 850, 898, 953, 984, 992, 1026, 1054, 1146, 1162, 1196, 1245, 1327, 1350, 1362, 1372, 1410, 1437, 1451, 1470, 1503, 1653, 1767, 2990, 3014, 3030, 3060, 3113, 3162, 3192, 3517, 3604
Zero-point energy: 89.1 kcal/mol
Entropy at 298.15 K (vibrations below 60 cm^-1 counted as 60): 412.0 J/(mol K)
Rotational constants (GHz): 2.055, 1.194, 0.995

18
CS(=O)(=O)[C@@H](C=O)CN C4H9NO3S
H -1.0417 2.1360 -0.7687
H -0.1125 1.1207 -1.8747
C -1.3103 0.2042 1.2380
H -1.9111 -0.1216 -0.7530
O -0.9819 -2.4951 -0.0795
H 1.4803 2.2864 -0.7166
H -1.7612 -0.6887 1.6964
N 0.9510 1.6311 -0.1595
C -0.3110 1.3232 -0.8242
H 1.0344 -1.4161 1.4949
H 1.8290 -2.4007 0.2370
H 1.9415 -0.5999 0.1794
S -0.1095 -1.4605 -0.5599
H 0.7646 2.0704 0.7321
O -1.1194 1.2134 1.8731
O 0.2936 -1.4341 -1.9339
C 1.3333 -1.4561 0.4503
C -0.9691 0.0874 -0.2313

### CS(=O)(=O)[C@@H](C=O)C[N+](=O)[O-], C4H7NO5S

Harmonic vibrations (cm^-1): 35, 59, 66, 87, 133, 194, 196, 221, 260, 297, 307, 377, 441, 504, 532, 575, 672, 704, 739, 815, 888, 935, 973, 977, 1010, 1033, 1141, 1164, 1222, 1262, 1328, 1360, 1384, 1391, 1403, 1418, 1458, 1463, 1472, 1623, 1771, 3028, 3064, 3094, 3106, 3168, 3171, 3181
Zero-point energy: 79.6 kcal/mol
Entropy at 298.15 K (vibrations below 60 cm^-1 counted as 60): 453.5 J/(mol K)
Rotational constants (GHz): 1.690, 0.655, 0.580

18
CS(=O)(=O)[C@@H](C=O)C[N+](=O)[O-] C4H7NO5S
H 0.7175 0.0045 -1.8411
C 1.5514 -0.8108 1.3843
N -0.6614 1.5626 -1.9635
H 0.8609 1.2697 -0.5951
H 1.1654 -0.0847 2.0939
O 0.7586 -2.3217 -0.5752
H -2.2508 0.2788 1.3240
C 0.1726 0.6266 -1.1367
O -0.0526 2.2559 -2.7554
H 2.0409 -1.6312 1.9049
O -0.6700 -2.1606 1.4588
H -1.4856 -0.7039 -0.7565
O -1.8698 1.5679 -1.7877
O -0.7368 1.6106 1.3546
C -0.6963 -0.1864 -0.2098
H 2.2380 -0.3554 0.6766
S 0.2168 -1.5609 0.5088
C -1.2989 0.6389 0.9152

### CS(=O)(=O)C[C@@H](C#N)C=O, C5H7NO3S

Harmonic vibrations (cm^-1): 31, 76, 95, 139, 162, 201, 209, 254, 288, 315, 377, 467, 497, 506, 558, 622, 718, 784, 818, 878, 975, 977, 1018, 1028, 1126, 1172, 1190, 1244, 1308, 1343, 1362, 1386, 1415, 1452, 1463, 1464, 1793, 2293, 2981, 3033, 3063, 3081, 3143, 3168, 3182
Zero-point energy: 76.7 kcal/mol
Entropy at 298.15 K (vibrations below 60 cm^-1 counted as 60): 431.1 J/(mol K)
Rotational constants (GHz): 1.710, 0.846, 0.655

17
CS(=O)(=O)C[C@@H](C#N)C=O C5H7NO3S
C -0.7947 0.4151 0.1317
O 1.4553 1.5862 0.6856
C -1.2518 0.2373 -2.3455
O -2.3418 0.7024 -2.1589
O -0.2903 1.4363 2.4541
S 0.4241 0.8514 1.3615
H -0.9262 -0.1194 -3.3348
N 0.9141 -2.2441 -1.3804
H -1.4267 1.3002 0.0650
C -0.1997 0.1222 -1.2383
C 0.4373 -1.1923 -1.3218
H -1.4011 -0.4050 0.5118
H 0.5691 0.8720 -1.4572
C 1.1027 -0.6800 1.9136
H 1.8370 -0.4062 2.6679
H 1.5809 -1.1983 1.0878
H 0.3120 -1.2780 2.3577

### CS(=O)(=O)C[C@@H](C=O)C(F)F, C5H8F2O3S

Harmonic vibrations (cm^-1): 21, 64, 69, 108, 149, 192, 203, 212, 253, 291, 327, 348, 448, 476, 504, 549, 631, 687, 718, 797, 848, 887, 967, 979, 989, 1069, 1110, 1131, 1164, 1179, 1212, 1263, 1338, 1343, 1362, 1383, 1404, 1419, 1427, 1443, 1454, 1460, 1779, 3002, 3038, 3068, 3069, 3107, 3140, 3173, 3191
Zero-point energy: 86.4 kcal/mol
Entropy at 298.15 K (vibrations below 60 cm^-1 counted as 60): 453.8 J/(mol K)
Rotational constants (GHz): 1.651, 0.577, 0.520

19
CS(=O)(=O)C[C@@H](C=O)C(F)F C5H8F2O3S
H 0.7053 2.6019 -0.7905
S -0.2856 -1.3736 1.2488
H -2.1454 0.4239 -1.9342
C 1.2027 -0.8597 2.0413
C -0.4416 0.7028 -0.5951
H -1.0840 1.0548 0.2196
C 0.8282 1.5327 -0.5676
H 1.2351 0.2229 2.1007
O -0.2775 -2.8039 1.1774
O -1.3832 -0.6857 1.8698
C -0.1782 -0.7864 -0.4332
O 1.9094 1.0685 -0.3031
H 1.1522 -1.2973 3.0360
H 2.0557 -1.2462 1.4926
F -1.4809 2.2984 -1.9821
F -0.4467 0.6333 -2.9475
H -0.9488 -1.3819 -0.9257
C -1.2076 0.9741 -1.8748
H 0.7907 -1.0787 -0.8324

### CS(=O)(=O)C[C@@H](C=O)CO, C5H10O4S

Harmonic vibrations (cm^-1): 53, 85, 120, 141, 155, 203, 208, 223, 285, 320, 370, 376, 494, 521, 551, 592, 627, 758, 782, 845, 868, 927, 958, 981, 988, 1073, 1082, 1151, 1171, 1180, 1243, 1267, 1312, 1355, 1361, 1376, 1404, 1424, 1435, 1451, 1463, 1463, 1518, 1780, 2936, 3031, 3051, 3063, 3079, 3099, 3141, 3169, 3178, 3767
Zero-point energy: 99.3 kcal/mol
Entropy at 298.15 K (vibrations below 60 cm^-1 counted as 60): 433.7 J/(mol K)
Rotational constants (GHz): 1.807, 0.818, 0.693

20
CS(=O)(=O)C[C@@H](C=O)CO C5H10O4S
S 1.1950 -0.0467 0.9646
O 1.5283 1.3259 0.6739
O -2.9014 -0.7888 -0.7088
C -0.4661 -0.3382 0.4206
C -0.5418 -0.4999 -1.0921
O 2.0332 -1.0940 0.4579
H 0.7951 -1.2215 2.9676
H 1.1629 0.5894 -1.8502
H -0.8221 -1.2388 0.9185
C 0.0756 0.6588 -1.8871
H 0.3844 0.5239 3.1010
H 0.2153 2.1621 -0.7032
H 2.0904 0.0010 3.0920
O -0.3710 1.9138 -1.4269
H -2.1663 -0.7185 -2.5783
H -0.2275 0.5669 -2.9312
H -0.0164 -1.4125 -1.3947
H -1.0699 0.5068 0.7478
C 1.0908 -0.2070 2.7175
C -1.9886 -0.6827 -1.4886